# Calculated conformers (gas phase, atoms numbered as in the SMILES, hydrogens last, machine-learned potential, ±0.4 kJ/mol)

## CC(=O)Oc1ccncc1N

| conformer | shape | energy above the lowest (kJ/mol) |
| --- | --- | --- |
| 1 | C1-C2-O4-C5 179°; C2-O4-C5-C6 -126°; C9-C10-N11-H18 6°; hydrogen bond N11-H···O3 2.09 Å | 0.0 |
| 2 | C1-C2-O4-C5 7°; C2-O4-C5-C6 -100°; C9-C10-N11-H18 -22° | 13.2 |
| 3 | C1-C2-O4-C5 1°; C2-O4-C5-C6 85°; C9-C10-N11-H18 -29° | 20.3 |

## O=C(Cn1cccc1)c1ccnc2ccccc12

| conformer | shape | energy above the lowest (kJ/mol) |
| --- | --- | --- |
| 1 | O1-C2-C3-N4 137°; C2-C3-N4-C5 -53°; O1-C2-C9-C10 144° | 0.0 |
| 2 | O1-C2-C3-N4 143°; C2-C3-N4-C5 122°; O1-C2-C9-C10 142° | 0.1 |
| 3 | O1-C2-C3-N4 136°; C2-C3-N4-C5 93°; O1-C2-C9-C10 -77° | 3.0 |

## CC/C=C/C=N\c1ccc([N+](=O)[O-])cc1

| conformer | shape | energy above the lowest (kJ/mol) |
| --- | --- | --- |
| 1 | C1-C2-C3-C4 0°; C3-C4-C5-N6 -180°; C5-N6-C7-C8 -92°; C9-C10-N11-O12 180° | 0.0 |
| 2 | C1-C2-C3-C4 -120°; C3-C4-C5-N6 -180°; C5-N6-C7-C8 -107°; C9-C10-N11-O12 1° | 0.9 |
| 3 | C1-C2-C3-C4 -120°; C3-C4-C5-N6 180°; C5-N6-C7-C8 -97°; C9-C10-N11-O12 180° | 0.9 |
| 4 | C1-C2-C3-C4 -122°; C3-C4-C5-N6 177°; C5-N6-C7-C8 -71°; C9-C10-N11-O12 0° | 1.0 |

## CC/C=C\C=N\c1ccc([N+](=O)[O-])cc1

| conformer | shape | energy above the lowest (kJ/mol) |
| --- | --- | --- |
| 1 | C1-C2-C3-C4 120°; C3-C4-C5-N6 179°; C5-N6-C7-C8 -46°; C9-C10-N11-O12 0° | 0.0 |
| 2 | C1-C2-C3-C4 113°; C3-C4-C5-N6 -179°; C5-N6-C7-C8 138°; C9-C10-N11-O12 -180° | 0.1 |
| 3 | C1-C2-C3-C4 0°; C3-C4-C5-N6 -179°; C5-N6-C7-C8 138°; C9-C10-N11-O12 179° | 11.9 |